Tautomers (calculated, gas phase, 298.15 K, ±1.9 kJ/mol)

tautomer A,tautomer B,ΔH (A to B) (kJ/mol),ΔG (A to B) (kJ/mol)
C#Cc1cc(C(C)=O)no1,C#Cc1cc(C(=C)O)no1,39.9,43.6
C#Cc1cc(C(N)=O)no1,C#Cc1cc(C(=N)O)no1,56.4,58.3
C#Cc1cc(N)no1,C#Cc1cc(=N)[nH]o1,84.0,84.3